**Conformers of O=C(O)[C@H]([SiH3])C[SiH3] (calculated, gas phase, atoms numbered as in the SMILES, hydrogens last, machine-learned potential, ±0.4 kJ/mol)**

conformer,shape,relative energy (kJ/mol)
1,O1-C2-O3-H8 -1°; O1-C2-C4-Si5 -93°; C2-C4-C6-Si7 -65°,0.00
2,O1-C2-O3-H8 0°; O1-C2-C4-Si5 -97°; C2-C4-C6-Si7 -172°,3.21
3,O1-C2-O3-H8 1°; O1-C2-C4-Si5 -14°; C2-C4-C6-Si7 64°,6.81
4,O1-C2-O3-H8 -2°; O1-C2-C4-Si5 -109°; C2-C4-C6-Si7 49°,7.69
5,O1-C2-O3-H8 -179°; O1-C2-C4-Si5 101°; C2-C4-C6-Si7 -74°,17.31